Vibrations (calculated, gas phase, harmonic)

O/C=C/c1ccc(F)cc1, C8H7FO

Harmonic vibrations (cm^-1): 49, 117, 133, 224, 343, 367, 388, 421, 441, 451, 526, 573, 646, 723, 804, 817, 827, 857, 880, 952, 960, 972, 1033, 1111, 1127, 1180, 1208, 1266, 1276, 1315, 1331, 1342, 1407, 1447, 1553, 1636, 1659, 1712, 3141, 3182, 3191, 3213, 3216, 3217, 3821
Zero-point energy: 341 kJ/mol
Entropy at 298.15 K (vibrations below 60 cm^-1 counted as 60): 385.3 J/(mol K)
Rotational constants (GHz): 4.955, 0.599, 0.537

O/C=C\c1ccc(F)cc1, C8H7FO

Harmonic vibrations (cm^-1): 56, 107, 164, 247, 328, 410, 419, 432, 472, 509, 580, 641, 673, 725, 753, 809, 838, 850, 877, 955, 966, 985, 1034, 1058, 1113, 1178, 1224, 1227, 1267, 1310, 1328, 1367, 1430, 1449, 1553, 1632, 1657, 1702, 3180, 3189, 3191, 3216, 3218, 3224, 3781
Zero-point energy: 343 kJ/mol
Entropy at 298.15 K (vibrations below 60 cm^-1 counted as 60): 380.5 J/(mol K)
Rotational constants (GHz): 3.594, 0.739, 0.643